# Calculated conformers of C=C(C)CC(=O)OC(C)C (gas phase, atoms numbered as in the SMILES, hydrogens last, from a machine-learned potential, ±0.1 kcal/mol)

| conformer | shape | energy above the lowest (kcal/mol) |
| --- | --- | --- |
| 1 | C1-C2-C4-C5 -109°; C2-C4-C5-O6 -80°; C4-C5-O7-C8 -176°; C5-O7-C8-C9 80° | 0.00 |
| 2 | C1-C2-C4-C5 -113°; C2-C4-C5-O6 6°; C4-C5-O7-C8 -178°; C5-O7-C8-C9 81° | 0.09 |
| 3 | C1-C2-C4-C5 -114°; C2-C4-C5-O6 5°; C4-C5-O7-C8 -179°; C5-O7-C8-C9 -81° | 0.10 |
| 4 | C1-C2-C4-C5 -109°; C2-C4-C5-O6 -78°; C4-C5-O7-C8 -177°; C5-O7-C8-C9 156° | 0.13 |
| 5 | C1-C2-C4-C5 123°; C2-C4-C5-O6 125°; C4-C5-O7-C8 180°; C5-O7-C8-C9 -155° | 0.41 |